**Isomers (computed, gas phase, 298.15 K)**

**C11H19BrClN3O4S (±0.9 kcal/mol)**

isomer,enthalpy above the lowest of these (kcal/mol)
C[C@@](Cl)(CBr)[C@@H]1[C@@H](S(N)(=O)=O)[C@]2([C@@H](N)O)CC[C@]12C(N)=O,18.8
N[C@@H]1C[C@@H](Br)NCO[C@]1(O/C(CCO)=N/O)S[C@@H]1C[C@H]1Cl,89.0
CC(=O)N[C@@H]1[C@@H](Cl)NCC[C@@H](Br)[C@@]1(NC(C)=O)S(C)(=O)=O,0.0

**C7H9NO5 (±0.2 kcal/mol)**

isomer,enthalpy above the lowest of these (kcal/mol)
COC(=O)[C@@H]1C[C@H](C(N)=O)OC1=O,0.3
COC(=O)[C@@H]1C[C@@H](C(N)=O)OC1=O,0.0

**C8H10O3 (±0.2 kcal/mol)**

isomer,enthalpy above the lowest of these (kcal/mol)
C=CC/C=C\C(=O)CC(=O)O,2.2
C=CC/C=C/C(=O)CC(=O)O,0.0

**C14H24ClN5O2S (±0.3 kcal/mol)**

isomer,enthalpy above the lowest of these (kcal/mol)
NN[C@@](Cl)(O[C@@]1(CCO)CCCCCSC1)c1nccc(N)n1,6.6
NN[C@@](Cl)(O[C@]1(CCO)CCCCCSC1)c1nccc(N)n1,0.0